**Conformers, computed (isolated molecules, atoms numbered as in the SMILES, hydrogens last, ±0.4 kJ/mol)**

O[C@H]([C@H]1CS[C@H]2CCCOC[C@H]12)n1ccnn1:

conformer: shape, energy above the lowest (kJ/mol)
- 1: H18-O1-C2-C3 24°; O1-C2-C3-C4 -62°; O1-C2-N13-C14 -13°, 0.00
- 2: H18-O1-C2-C3 -173°; O1-C2-C3-C4 55°; O1-C2-N13-C14 59°, 3.23
- 3: H18-O1-C2-C3 -170°; O1-C2-C3-C4 -60°; O1-C2-N13-C14 43°, 6.65
- 4: H18-O1-C2-C3 66°; O1-C2-C3-C4 52°; O1-C2-N13-C14 -103°, 7.42
- 5: H18-O1-C2-C3 -168°; O1-C2-C3-C4 173°; O1-C2-N13-C14 44°, 8.33

O[C@H]([C@H]1CS[C@H]2CCCOC[C@@H]12)n1ccnn1:

- 1: H18-O1-C2-C3 32°; O1-C2-C3-C4 -65°; O1-C2-N13-C14 -4°, 0.00
- 2: H18-O1-C2-C3 39°; O1-C2-C3-C4 -64°; O1-C2-N13-C14 -122°, 9.36
- 3: H18-O1-C2-C3 63°; O1-C2-C3-C4 58°; O1-C2-N13-C14 -98°, 11.46
- 4: H18-O1-C2-C3 66°; O1-C2-C3-C4 40°; O1-C2-N13-C14 -95°, 17.41
- 5: H18-O1-C2-C3 -171°; O1-C2-C3-C4 -44°; O1-C2-N13-C14 43°, 19.10

O[C@H]([C@H]1CS[C@@H]2CCCOC[C@H]12)n1ccnn1:

- 1: H18-O1-C2-C3 -168°; O1-C2-C3-C4 70°; O1-C2-N13-C14 54°, 0.00
- 2: H18-O1-C2-C3 -176°; O1-C2-C3-C4 54°; O1-C2-N13-C14 66°, 2.17
- 3: H18-O1-C2-C3 36°; O1-C2-C3-C4 -64°; O1-C2-N13-C14 -11°, 2.31
- 4: H18-O1-C2-C3 70°; O1-C2-C3-C4 59°; O1-C2-N13-C14 -121°, 2.55
- 5: H18-O1-C2-C3 10°; O1-C2-C3-C4 166°; O1-C2-N13-C14 -106°; hydrogen bond O1-H···O10 1.90 Å, 2.99

O[C@H]([C@H]1CS[C@@H]2CCCOC[C@@H]12)n1ccnn1:

- 1: H18-O1-C2-C3 35°; O1-C2-C3-C4 -65°; O1-C2-N13-C14 -7°, 0.00
- 2: H18-O1-C2-C3 43°; O1-C2-C3-C4 -64°; O1-C2-N13-C14 -124°, 9.82
- 3: H18-O1-C2-C3 -175°; O1-C2-C3-C4 58°; O1-C2-N13-C14 79°, 13.06
- 4: H18-O1-C2-C3 56°; O1-C2-C3-C4 57°; O1-C2-N13-C14 -83°, 14.48
- 5: H18-O1-C2-C3 -74°; O1-C2-C3-C4 26°; O1-C2-N13-C14 -50°, 16.58